# Enthalpies of isomers of C3H6NO5P, calculated (gas phase, 298.15 K, ±0.02 eV)

| isomer | ΔH relative to the lowest isomer listed (eV) |
| --- | --- |
| NC(=O)/C=C\OP(=O)(O)O | 0.000 |
| N#C[C@H](O)COP(=O)(O)O | 0.555 |
| N#C[C@H](CO)OP(=O)(O)O | 0.709 |